## Conformers, computed (gas phase, atoms numbered as in the SMILES, hydrogens last, ±0.1 kcal/mol)

### N[C@@H]1C[C@@H]2CCOCC[C@@]23CC[C@H]3[C@@H]1C=O

conformer  shape                                                                                                                                                                                       relative energy (kcal/mol)
1          H17-N1-C2-C3 -64°; C13-C14-C15-O16 -118°; N1 on C2 equatorial; C5 on C4 equatorial; C9 on C10 axial; C11 on C10 axial; C12 on C13 axial; C15 on C14 axial; hydrogen bond N1-H···O16 2.27 Å  0.00
2          H17-N1-C2-C3 -63°; C13-C14-C15-O16 -115°; N1 on C2 equatorial; C5 on C4 equatorial; C9 on C10 axial; C11 on C10 axial; C12 on C13 axial; C15 on C14 axial; hydrogen bond N1-H···O16 2.25 Å  0.58
3          H17-N1-C2-C3 68°; C13-C14-C15-O16 -118°; N1 on C2 equatorial; C5 on C4 equatorial; C9 on C10 axial; C11 on C10 axial; C12 on C13 axial; C15 on C14 axial; hydrogen bond N1-H···O16 2.28 Å   1.00
4          H17-N1-C2-C3 -175°; C13-C14-C15-O16 -12°                                                                                                                                                    1.05
5          H17-N1-C2-C3 -70°; C13-C14-C15-O16 -9°                                                                                                                                                      1.50

### N[C@@H]1C[C@@H]2CCOCC[C@]23CC[C@@H]3[C@@H]1C=O

conformer  shape                                                                      relative energy (kcal/mol)
1          H17-N1-C2-C3 -51°; C13-C14-C15-O16 -151°; hydrogen bond N1-H···O16 2.19 Å  0.00
2          H17-N1-C2-C3 -179°; C13-C14-C15-O16 98°                                    0.87
3          H17-N1-C2-C3 62°; C13-C14-C15-O16 -150°; hydrogen bond N1-H···O16 2.19 Å   1.82
4          H17-N1-C2-C3 64°; C13-C14-C15-O16 -113°                                    1.87